One bond to hydrogen stretched or pressed, calculated positions (Å) and forces (eV/Å, ±0.009). Atoms in the order of the SMILES, hydrogens last

molecule                  bond    relaxed length (Å)  length (Å)  force on H, away from its neighbour (eV/Å)  energy above the relaxed shape (eV)
Cl/C=C/C=C\C=C/Cc1ccccc1  C4–H17  1.084               0.954       6.575                                       0.375

Cl/C=C/C=C\C=C/Cc1ccccc1:

atom x y z Fx Fy Fz
Cl1 -3.607 3.068 -4.868 0.007 0.000 -0.002
C2 -2.076 3.029 -4.082 0.014 -0.006 0.021
C3 -1.883 2.421 -2.907 -0.108 -0.075 0.092
C4 -0.584 2.406 -2.267 -4.667 -2.959 3.066
C5 -0.289 1.822 -1.086 -0.138 -0.078 0.058
C6 -1.223 1.100 -0.244 0.044 0.026 -0.020
C7 -0.929 0.499 0.921 -0.011 -0.029 0.060
C8 0.411 0.426 1.592 -0.025 0.002 0.006
C9 0.910 -0.998 1.666 0.000 -0.007 -0.008
C10 1.146 -1.718 0.493 -0.011 0.011 0.006
C11 1.596 -3.030 0.545 0.008 -0.017 0.015
C12 1.812 -3.646 1.775 -0.005 0.011 -0.041
C13 1.577 -2.940 2.947 0.007 -0.005 0.047
C14 1.129 -1.623 2.890 0.001 0.006 -0.004
H15 -1.294 3.539 -4.624 0.006 0.014 -0.020
H16 -2.723 1.932 -2.432 -0.006 0.012 -0.022
H17 0.117 2.854 -2.733 4.846 3.080 -3.203
H18 0.735 1.898 -0.744 0.021 0.005 -0.002
H19 -2.248 1.035 -0.585 -0.015 -0.003 -0.007
H20 -1.729 -0.023 1.436 0.019 0.013 -0.013
H21 1.142 1.045 1.073 0.005 0.006 -0.004
H22 0.324 0.821 2.606 0.006 -0.001 -0.010
H23 0.965 -1.246 -0.465 -0.001 0.000 0.000
H24 1.776 -3.574 -0.371 0.001 -0.002 -0.003
H25 2.158 -4.669 1.816 0.007 -0.009 0.003
H26 1.741 -3.411 3.907 -0.004 0.009 -0.019
H27 0.949 -1.075 3.806 -0.001 -0.002 0.004